## Effects of one substituent, computed (isolated molecules, 298.15 K, from a machine-learned potential, ±0.03 eV)

### Addition of bromine to the C=C bond with BrBr

substituent,molecule,product,reaction enthalpy (eV)
H,C=CCOC(=O)CCC#N,N#CCCC(=O)OCC(Br)CBr,-1.257
ethyl,C=CC(CC)OC(=O)CCC#N,CCC(OC(=O)CCC#N)C(Br)CBr,-1.250
cyclobutyl,C=CC(OC(=O)CCC#N)C1CCC1,N#CCCC(=O)OC(C(Br)CBr)C1CCC1,-1.245
4-cyanophenyl,C=CC(OC(=O)CCC#N)c1ccc(C#N)cc1,N#CCCC(=O)OC(c1ccc(C#N)cc1)C(Br)CBr,-1.240
hydroxy,C=CC(O)OC(=O)CCC#N,N#CCCC(=O)OC(O)C(Br)CBr,-1.193
methoxymethyl,C=CC(COC)OC(=O)CCC#N,COCC(OC(=O)CCC#N)C(Br)CBr,-1.177

### Bond dissociation enthalpy

substituent,molecule,product,bond dissociation enthalpy (eV)
dimethylamino,CN(C)c1nccc(-c2ccccc2)n1,CN(C)c1n[c]cc(-c2ccccc2)n1 + [H],4.594
phenyl,c1ccc(-c2ccnc(-c3ccccc3)n2)cc1,[c]1cc(-c2ccccc2)nc(-c2ccccc2)n1 + [H],4.612
amino,Nc1nccc(-c2ccccc2)n1,Nc1n[c]cc(-c2ccccc2)n1 + [H],4.629
carbamoyl,NC(=O)c1nccc(-c2ccccc2)n1,NC(=O)c1n[c]cc(-c2ccccc2)n1 + [H],4.665
hydroxy,Oc1nccc(-c2ccccc2)n1,Oc1n[c]cc(-c2ccccc2)n1 + [H],4.667
trifluoromethyl,FC(F)(F)c1nccc(-c2ccccc2)n1,FC(F)(F)c1n[c]cc(-c2ccccc2)n1 + [H],4.683
fluoro,Fc1nccc(-c2ccccc2)n1,Fc1n[c]cc(-c2ccccc2)n1 + [H],4.698
nitro,O=[N+]([O-])c1nccc(-c2ccccc2)n1,O=[N+]([O-])c1n[c]cc(-c2ccccc2)n1 + [H],4.712

substituent,molecule,product,bond dissociation enthalpy (eV)
acetyl,COc1ccc(CC(=O)NCC(C)=O)cc1,COc1ccc(CC([NH])=O)cc1 + [CH2]C(C)=O,4.009
cyclopropyl,COc1ccc(CC(=O)NCC2CC2)cc1,COc1ccc(CC([NH])=O)cc1 + [CH2]C1CC1,4.107
acetamido,COc1ccc(CC(=O)NCNC(C)=O)cc1,COc1ccc(CC([NH])=O)cc1 + [CH2]NC(C)=O,4.122
dihydroxyboryl,COc1ccc(CC(=O)NCB(O)O)cc1,COc1ccc(CC([NH])=O)cc1 + [CH2]B(O)O,4.147
H,CNC(=O)Cc1ccc(OC)cc1,[CH3] + COc1ccc(CC([NH])=O)cc1,4.150
oxiranyl,COc1ccc(CC(=O)NCC2CO2)cc1,COc1ccc(CC([NH])=O)cc1 + [CH2]C1CO1,4.150